Geometry and vibrations, calculated (isolated molecules, Å, at the energy minimum):

O=C(CC(F)F)OC(=O)C[C@@H]1CO1, C7H8F2O4:

21
O=C(CC(F)F)OC(=O)C[C@@H]1CO1 C7H8F2O4
H -0.7685 0.5276 1.0181
C 0.6876 -2.4204 -0.5655
C -0.7594 -2.5460 -0.4235
O 1.2722 2.8644 0.2183
H 1.2450 -1.6991 -2.5076
O 1.3207 0.7500 -0.4665
H 1.2927 -3.2987 -0.3754
F -2.2568 2.3123 2.2470
F -0.1811 2.1486 2.9097
H 2.3790 -1.2716 -1.2086
C -0.9673 2.4838 1.8561
C -0.6868 1.5648 0.6953
O 0.0295 -1.9066 0.5947
C 0.6206 -0.0757 -1.2916
H -1.4051 -1.8789 -0.9786
H -1.1758 -3.5009 -0.1334
O -0.4246 0.2248 -1.7970
C 0.6795 1.8373 0.1267
H -1.4243 1.7371 -0.0862
H -0.8070 3.5358 1.6356
C 1.3299 -1.3887 -1.4677

Vibrational wavenumbers, cm⁻¹: 33, 35, 52, 86, 96, 105, 146, 171, 208, 310, 360, 370, 407, 444, 510, 542, 568, 623, 692, 777, 792, 850, 881, 912, 932, 960, 999, 1072, 1084, 1095, 1105, 1139, 1168, 1171, 1173, 1196, 1251, 1266, 1300, 1343, 1362, 1404, 1441, 1450, 1464, 1488, 1534, 1813, 1857, 3083, 3084, 3125, 3130, 3143, 3145, 3153, 3226
Zero-point energy: 401.5 kJ/mol
Entropy at 298.15 K (vibrations below 60 cm^-1 counted as 60): 477.7 J/(mol K)
Rotational constants (GHz): 1.243, 0.484, 0.412

CSc1nnc(C(F)F)nc1CC(=O)[C@@]1(N)CSC[C@@H]1N(C)C, C13H19F2N5OS2:

42
CSc1nnc(C(F)F)nc1CC(=O)[C@@]1(N)CSC[C@@H]1N(C)C C13H19F2N5OS2
H -0.1791 -3.0872 0.6300
H 1.1985 0.0082 -1.5874
H 3.2503 -0.4499 4.1794
H 4.6739 -0.9795 3.2599
H -2.2890 1.8241 -2.4263
F 2.2038 4.6800 -0.3249
N -2.7819 -0.0112 -1.5847
H -4.3501 0.9889 -2.5211
C -1.0638 -2.4546 0.6954
H -1.1427 -1.4601 -2.4085
N 3.6171 1.1585 2.0354
H -4.5083 0.9253 -0.7558
H -4.8203 -0.5170 -1.7432
H 3.5757 -2.1920 3.9726
H -0.9326 -2.9103 -1.7090
H 1.6989 -1.3181 -0.5671
S 2.6426 -1.3109 2.0227
C 3.3896 4.0526 -0.1468
C 3.1642 2.6657 0.3882
C 1.3054 -0.3003 -0.5485
H -0.9232 0.9777 -1.7293
C -1.0618 -1.3765 -0.3921
C 2.8549 0.2988 1.3835
O -0.3424 0.4059 1.0333
N 3.7728 2.3898 1.5208
N 2.3764 1.8478 -0.3333
H -2.0824 1.7867 -0.6614
C 3.6440 -1.2095 3.5122
H -2.6870 -0.3011 0.5173
F 3.9933 3.9840 -1.3585
C -0.0675 -0.3237 0.1094
S -2.5484 -3.4516 0.4024
H -3.5856 -2.3945 -1.4893
C -1.9779 1.2061 -1.5868
N -0.6439 -1.9395 -1.6653
C 2.2069 0.6468 0.1648
H -4.3680 -1.9216 0.0292
C -4.1904 0.3628 -1.6460
H 4.0085 4.6400 0.5264
H -1.1024 -1.9885 1.6774
C -3.4117 -2.0994 -0.4555
C -2.5163 -0.8525 -0.4196

Vibrational wavenumbers, cm⁻¹: 12, 21, 35, 43, 58, 72, 77, 85, 109, 123, 131, 156, 172, 178, 186, 204, 227, 238, 256, 271, 280, 294, 300, 318, 336, 354, 370, 372, 409, 440, 463, 471, 481, 512, 523, 549, 587, 610, 619, 641, 707, 734, 744, 765, 783, 788, 814, 857, 868, 881, 916, 928, 952, 970, 984, 996, 1008, 1024, 1058, 1068, 1076, 1081, 1106, 1111, 1121, 1140, 1147, 1153, 1177, 1200, 1205, 1237, 1242, 1258, 1268, 1294, 1302, 1320, 1337, 1346, 1360, 1364, 1373, 1387, 1399, 1435, 1445, 1463, 1464, 1477, 1478, 1483, 1496, 1498, 1504, 1515, 1520, 1561, 1590, 1677, 1763, 2958, 2968, 2985, 3065, 3065, 3067, 3068, 3094, 3096, 3120, 3128, 3129, 3130, 3135, 3143, 3165, 3172, 3468, 3546
Zero-point energy: 863.1 kJ/mol
Entropy at 298.15 K (vibrations below 60 cm^-1 counted as 60): 683.0 J/(mol K)
Rotational constants (GHz): 0.325, 0.135, 0.102

CSc1nnc(C(F)F)nc1CC(=O)[C@@]1(N)CSC[C@H]1N(C)C, C13H19F2N5OS2:

42
CSc1nnc(C(F)F)nc1CC(=O)[C@@]1(N)CSC[C@H]1N(C)C C13H19F2N5OS2
C 0.5989 2.1121 0.8605
H 1.3795 -0.7754 -2.5864
S -0.7653 3.1122 0.4464
H 0.7391 4.9873 0.5369
H 0.1657 -3.5363 -1.1306
N 1.4123 0.1152 1.8268
C -0.3783 -1.5005 -0.5280
H 1.9448 -0.5072 -0.9310
C 2.6130 0.5979 1.4541
H 0.4473 -1.6506 0.1693
O -2.8649 0.5762 0.5397
H -2.3490 -2.6345 1.8692
H 4.7324 0.2275 1.4266
C -1.9147 -0.0847 0.8886
H -0.1013 -2.4371 -2.4769
H -3.1844 -1.1192 -1.2138
C 3.8111 -0.2683 1.7204
C -0.9776 0.4255 1.9844
N -1.4586 -2.4051 1.4422
C -1.0569 0.1946 -2.2022
N 1.8148 2.5306 0.5574
C 0.3797 0.8665 1.5280
C 1.2429 -0.1597 -1.6869
C -0.4529 -2.7143 -1.4849
H -0.7021 5.2528 -0.4809
H -0.6894 1.1193 -2.6437
F 3.8772 -0.6011 3.0282
H -3.6661 -2.2945 0.0044
H -1.1609 -0.5486 -3.0043
H 0.6664 4.2846 -1.0899
N 2.8624 1.7417 0.8611
C 0.0860 4.5533 -0.2133
H 1.4870 0.8706 -1.9441
F 3.6913 -1.4268 1.0172
H -1.4905 1.2709 2.4441
N -0.1166 -0.2122 -1.1659
S -2.1775 -3.2922 -1.5820
H -2.0341 0.4036 -1.7778
C -2.8276 -1.9272 -0.5853
C -1.6713 -1.4909 0.3190
H -0.8256 -0.3736 2.7061
H -1.0863 -3.2823 1.0976

Vibrational wavenumbers, cm⁻¹: 24, 30, 40, 51, 59, 77, 84, 97, 109, 116, 142, 151, 153, 173, 180, 190, 222, 236, 243, 261, 273, 280, 294, 322, 334, 348, 376, 409, 415, 438, 452, 465, 486, 497, 528, 546, 590, 607, 638, 670, 698, 722, 739, 756, 787, 800, 804, 834, 848, 877, 913, 925, 934, 959, 981, 994, 1014, 1024, 1056, 1065, 1073, 1081, 1091, 1103, 1123, 1139, 1150, 1168, 1181, 1197, 1202, 1241, 1247, 1264, 1266, 1282, 1306, 1317, 1327, 1338, 1347, 1362, 1386, 1389, 1424, 1447, 1456, 1463, 1464, 1477, 1478, 1484, 1494, 1502, 1505, 1522, 1529, 1548, 1585, 1671, 1760, 2967, 2975, 3063, 3064, 3065, 3072, 3076, 3083, 3095, 3116, 3129, 3135, 3142, 3146, 3162, 3163, 3168, 3484, 3563
Zero-point energy: 863.7 kJ/mol
Entropy at 298.15 K (vibrations below 60 cm^-1 counted as 60): 681.1 J/(mol K)
Rotational constants (GHz): 0.293, 0.195, 0.148